# Electron affinities of radicals (calculated, gas phase, 298.15 K, ±1.9 kJ/mol)

radical: anion | electron affinity (kJ/mol)
- CCn1nnc([O])n1: CCn1nnc([O-])n1 | 270